**Effects of one substituent (calculated, isolated molecules, 298.15 K, machine-learned potential, ±2 kJ/mol)**

Bond dissociation enthalpy

substituent,molecule,product,bond dissociation enthalpy (kJ/mol)
fluoro,O=C(NCF)c1ccccc1,O=[C]c1ccccc1 + [NH]CF,396.5
chloro,O=C(NCCl)c1ccccc1,O=[C]c1ccccc1 + [NH]CCl,398.7
nitro,O=C(NC[N+](=O)[O-])c1ccccc1,O=[C]c1ccccc1 + [NH]C[N+](=O)[O-],399.7
bromo,O=C(NCBr)c1ccccc1,O=[C]c1ccccc1 + [NH]CBr,400.6
carbamoyl,NC(=O)CNC(=O)c1ccccc1,[NH]CC(N)=O + O=[C]c1ccccc1,400.6
cyano,N#CCNC(=O)c1ccccc1,N#CC[NH] + O=[C]c1ccccc1,401.1
H,CNC(=O)c1ccccc1,C[NH] + O=[C]c1ccccc1,401.4
methyl,CCNC(=O)c1ccccc1,CC[NH] + O=[C]c1ccccc1,401.8
cyclopropyl,O=C(NCC1CC1)c1ccccc1,O=[C]c1ccccc1 + [NH]CC1CC1,402.1
ethyl,CCCNC(=O)c1ccccc1,CCC[NH] + O=[C]c1ccccc1,402.2
ethynyl,C#CCNC(=O)c1ccccc1,C#CC[NH] + O=[C]c1ccccc1,402.2
tert-butyl,CC(C)(C)CNC(=O)c1ccccc1,CC(C)(C)C[NH] + O=[C]c1ccccc1,402.5
isopropyl,CC(C)CNC(=O)c1ccccc1,CC(C)C[NH] + O=[C]c1ccccc1,402.7
mercapto,O=C(NCS)c1ccccc1,O=[C]c1ccccc1 + [NH]CS,402.8
vinyl,C=CCNC(=O)c1ccccc1,C=CC[NH] + O=[C]c1ccccc1,403.2
hydroxymethyl,O=C(NCCO)c1ccccc1,O=[C]c1ccccc1 + [NH]CCO,403.3
methylthio,CSCNC(=O)c1ccccc1,CSC[NH] + O=[C]c1ccccc1,403.4
amino,NCNC(=O)c1ccccc1,[NH]CN + O=[C]c1ccccc1,403.5
methoxy,COCNC(=O)c1ccccc1,COC[NH] + O=[C]c1ccccc1,404.0
dimethylamino,CN(C)CNC(=O)c1ccccc1,CN(C)C[NH] + O=[C]c1ccccc1,404.3
phenyl,O=C(NCc1ccccc1)c1ccccc1,O=[C]c1ccccc1 + [NH]Cc1ccccc1,404.5
carboxy,O=C(O)CNC(=O)c1ccccc1,[NH]CC(=O)O + O=[C]c1ccccc1,404.6
trifluoromethyl,O=C(NCC(F)(F)F)c1ccccc1,O=[C]c1ccccc1 + [NH]CC(F)(F)F,404.7
methoxycarbonyl,COC(=O)CNC(=O)c1ccccc1,COC(=O)C[NH] + O=[C]c1ccccc1,405.0
aminomethyl,NCCNC(=O)c1ccccc1,[NH]CCN + O=[C]c1ccccc1,405.7
formyl,O=CCNC(=O)c1ccccc1,[NH]CC=O + O=[C]c1ccccc1,407.0
acetyl,CC(=O)CNC(=O)c1ccccc1,CC(=O)C[NH] + O=[C]c1ccccc1,407.9
hydroxy,O=C(NCO)c1ccccc1,O=[C]c1ccccc1 + [NH]CO,408.0
benzyl,O=C(NCCc1ccccc1)c1ccccc1,O=[C]c1ccccc1 + [NH]CCc1ccccc1,409.3
methylsulfonyl,CS(=O)(=O)CNC(=O)c1ccccc1,CS(=O)(=O)C[NH] + O=[C]c1ccccc1,409.4
acetoxy,CC(=O)OCNC(=O)c1ccccc1,CC(=O)OC[NH] + O=[C]c1ccccc1,411.6
acetamido,CC(=O)NCNC(=O)c1ccccc1,CC(=O)NC[NH] + O=[C]c1ccccc1,414.5

substituent,molecule,product,bond dissociation enthalpy (kJ/mol)
dimethylphosphino,CP(C)CCC(F)F,CP(C)C[CH]C(F)F + [H],415.7
bromo,FC(F)CCBr,FC(F)[CH]CBr + [H],417.5
mercapto,FC(F)CCS,FC(F)[CH]CS + [H],420.9
aminomethyl,NCCCC(F)F,NCC[CH]C(F)F + [H],421.4
H,CCC(F)F,C[CH]C(F)F + [H],422.8
oxiranyl,FC(F)CCC1CO1,FC(F)[CH]CC1CO1 + [H],425.2
chloro,FC(F)CCCl,FC(F)[CH]CCl + [H],425.5
4-(trifluoromethyl)phenyl,FC(F)CCc1ccc(C(F)(F)F)cc1,FC(F)[CH]Cc1ccc(C(F)(F)F)cc1 + [H],425.9
phenyl,FC(F)CCc1ccccc1,FC(F)[CH]Cc1ccccc1 + [H],426.0
acetoxy,CC(=O)OCCC(F)F,CC(=O)OC[CH]C(F)F + [H],427.1
cyano,N#CCCC(F)F,N#CC[CH]C(F)F + [H],429.3

Deprotonation enthalpy

substituent,molecule,product,deprotonation enthalpy (kJ/mol)
cyano,N#CN1CCC([N+](=O)[O-])CC1=O,N#CN1CC[C-]([N+](=O)[O-])CC1=O,1412.9
carboxy,O=C(O)N1CCC([N+](=O)[O-])CC1=O,O=C(O)N1CC[C-]([N+](=O)[O-])CC1=O,1417.5
nitro,O=C1CC([N+](=O)[O-])CCN1[N+](=O)[O-],O=C1C[C-]([N+](=O)[O-])CCN1[N+](=O)[O-],1420.3
methylsulfonyl,CS(=O)(=O)N1CCC([N+](=O)[O-])CC1=O,CS(=O)(=O)N1CC[C-]([N+](=O)[O-])CC1=O,1429.2
formyl,O=CN1CCC([N+](=O)[O-])CC1=O,O=CN1CC[C-]([N+](=O)[O-])CC1=O,1430.4
trifluoromethyl,O=C1CC([N+](=O)[O-])CCN1C(F)(F)F,O=C1C[C-]([N+](=O)[O-])CCN1C(F)(F)F,1432.2
fluoro,O=C1CC([N+](=O)[O-])CCN1F,O=C1C[C-]([N+](=O)[O-])CCN1F,1432.4
acetyl,CC(=O)N1CCC([N+](=O)[O-])CC1=O,CC(=O)N1CC[C-]([N+](=O)[O-])CC1=O,1436.7
carbamoyl,NC(=O)N1CCC([N+](=O)[O-])CC1=O,NC(=O)N1CC[C-]([N+](=O)[O-])CC1=O,1437.0
ethynyl,C#CN1CCC([N+](=O)[O-])CC1=O,C#CN1CC[C-]([N+](=O)[O-])CC1=O,1437.5
chloro,O=C1CC([N+](=O)[O-])CCN1Cl,O=C1C[C-]([N+](=O)[O-])CCN1Cl,1437.9
bromo,O=C1CC([N+](=O)[O-])CCN1Br,O=C1C[C-]([N+](=O)[O-])CCN1Br,1439.2
methoxycarbonyl,COC(=O)N1CCC([N+](=O)[O-])CC1=O,COC(=O)N1CC[C-]([N+](=O)[O-])CC1=O,1439.5
mercapto,O=C1CC([N+](=O)[O-])CCN1S,O=C1C[C-]([N+](=O)[O-])CCN1S,1439.6
hydroxy,O=C1CC([N+](=O)[O-])CCN1O,O=C1C[C-]([N+](=O)[O-])CCN1O,1439.6
acetamido,CC(=O)NN1CCC([N+](=O)[O-])CC1=O,CC(=O)NN1CC[C-]([N+](=O)[O-])CC1=O,1440.9
acetoxy,CC(=O)ON1CCC([N+](=O)[O-])CC1=O,CC(=O)ON1CC[C-]([N+](=O)[O-])CC1=O,1442.4
hydroxymethyl,O=C1CC([N+](=O)[O-])CCN1CO,O=C1C[C-]([N+](=O)[O-])CCN1CO,1447.2
vinyl,C=CN1CCC([N+](=O)[O-])CC1=O,C=CN1CC[C-]([N+](=O)[O-])CC1=O,1447.2
phenyl,O=C1CC([N+](=O)[O-])CCN1c1ccccc1,O=C1C[C-]([N+](=O)[O-])CCN1c1ccccc1,1448.0
aminomethyl,NCN1CCC([N+](=O)[O-])CC1=O,NCN1CC[C-]([N+](=O)[O-])CC1=O,1449.2
methoxy,CON1CCC([N+](=O)[O-])CC1=O,CON1CC[C-]([N+](=O)[O-])CC1=O,1449.4
methylthio,CSN1CCC([N+](=O)[O-])CC1=O,CSN1CC[C-]([N+](=O)[O-])CC1=O,1451.5
amino,NN1CCC([N+](=O)[O-])CC1=O,NN1CC[C-]([N+](=O)[O-])CC1=O,1454.1
H,O=C1CC([N+](=O)[O-])CCN1,O=C1C[C-]([N+](=O)[O-])CCN1,1455.7
cyclopropyl,O=C1CC([N+](=O)[O-])CCN1C1CC1,O=C1C[C-]([N+](=O)[O-])CCN1C1CC1,1457.2
benzyl,O=C1CC([N+](=O)[O-])CCN1Cc1ccccc1,O=C1C[C-]([N+](=O)[O-])CCN1Cc1ccccc1,1457.4
methyl,CN1CCC([N+](=O)[O-])CC1=O,CN1CC[C-]([N+](=O)[O-])CC1=O,1459.2
dimethylamino,CN(C)N1CCC([N+](=O)[O-])CC1=O,CN(C)N1CC[C-]([N+](=O)[O-])CC1=O,1459.3
isopropyl,CC(C)N1CCC([N+](=O)[O-])CC1=O,CC(C)N1CC[C-]([N+](=O)[O-])CC1=O,1459.8
ethyl,CCN1CCC([N+](=O)[O-])CC1=O,CCN1CC[C-]([N+](=O)[O-])CC1=O,1460.1
tert-butyl,CC(C)(C)N1CCC([N+](=O)[O-])CC1=O,CC(C)(C)N1CC[C-]([N+](=O)[O-])CC1=O,1462.8